# Bond strengths, computed (isolated molecules, 298.15 K, machine-learned potential, ±0.5 kcal/mol)

## NCc1cc2ccccc2[nH]1

bond: radicals formed | bond dissociation enthalpy (kcal/mol)
C-N: [NH2] + [CH2]c1cc2ccccc2[nH]1 | 71.8
C-C: [CH2]N + [c]1cc2ccccc2[nH]1 | 104.7
N-H: [NH]Cc1cc2ccccc2[nH]1 + [H] | 100.5
C-H: N[CH]c1cc2ccccc2[nH]1 + [H] | 81.6
C-H: NCc1[c]c2ccccc2[nH]1 + [H] | 119.7
C-H: NCc1cc2[c]cccc2[nH]1 + [H] | 112.9
C-H: NCc1cc2c[c]ccc2[nH]1 + [H] | 112.9
C-H: NCc1cc2cc[c]cc2[nH]1 + [H] | 112.9
C-H: NCc1cc2ccc[c]c2[nH]1 + [H] | 113.4
N-H: NCC1=Cc2ccccc2[N]1 + [H] | 92.4

## COC1(C(N)=O)CCC(N)(F)CC(OC(F)(F)F)O1

C-O: [CH3] + NC(=O)C1([O])CCC(N)(F)CC(OC(F)(F)F)O1 | 83.1
C-O: C[O] + NC(=O)[C]1CCC(N)(F)CC(OC(F)(F)F)O1 | 81.7
C-C: CO[C]1CCC(N)(F)CC(OC(F)(F)F)O1 + N[C]=O | 85.7
C-N: COC1([C]=O)CCC(N)(F)CC(OC(F)(F)F)O1 + [NH2] | 102.4
C-N: COC1(C(N)=O)CC[C](F)CC(OC(F)(F)F)O1 + [NH2] | 95.4
C-F: COC1(C(N)=O)CC[C](N)CC(OC(F)(F)F)O1 + [F] | 115.9
C-O: COC1(C(N)=O)CCC(N)(F)C[CH]O1 + [O]C(F)(F)F | 101.1
C-O: COC1(C(N)=O)CCC(N)(F)CC([O])O1 + F[C](F)F | 102.3
C-F: COC1(C(N)=O)CCC(N)(F)CC(O[C](F)F)O1 + [F] | 127.1
C-H: [CH2]OC1(C(N)=O)CCC(N)(F)CC(OC(F)(F)F)O1 + [H] | 99.1
N-H: COC1(C([NH])=O)CCC(N)(F)CC(OC(F)(F)F)O1 + [H] | 116.7
C-H: COC1(C(N)=O)[CH]CC(N)(F)CC(OC(F)(F)F)O1 + [H] | 99.9
C-H: COC1(C(N)=O)C[CH]C(N)(F)CC(OC(F)(F)F)O1 + [H] | 100.4
N-H: COC1(C(N)=O)CCC([NH])(F)CC(OC(F)(F)F)O1 + [H] | 104.9
C-H: COC1(C(N)=O)CCC(N)(F)[CH]C(OC(F)(F)F)O1 + [H] | 103.0
C-H: COC1(C(N)=O)CCC(N)(F)C[C](OC(F)(F)F)O1 + [H] | 98.9

## C#Cc1cnsn1

C-C: [C]#C + [c]1cnsn1 | 138.5
C-H: [C]#Cc1cnsn1 + [H] | 132.9
C-H: C#Cc1[c]nsn1 + [H] | 114.1

## CC(=O)NCC=CCO

C-C: [CH3] + O=[C]NCC=CCO | 90.0
C-N: C[C]=O + [NH]CC=CCO | 98.6
C-N: CC([NH])=O + [CH2]C=CCO | 82.7
C-C: [CH2]NC(C)=O + [CH]=CCO | 96.6
C-C: [CH]=CCNC(C)=O + [CH2]O | 99.8
C-O: [CH2]C=CCNC(C)=O + [OH] | 81.6
C-H: [CH2]C(=O)NCC=CCO + [H] | 98.5
N-H: CC(=O)[N]CC=CCO + [H] | 109.3
C-H: CC(=O)N[CH]C=CCO + [H] | 79.2
C-H: CC(=O)NC[C]=CCO + [H] | 107.1
C-H: CC(=O)NCC=[C]CO + [H] | 106.8
C-H: CC(=O)NCC=C[CH]O + [H] | 78.1
O-H: CC(=O)NCC=CC[O] + [H] | 107.6

## COCOC(O)c1ncn[nH]1

C-O: [CH3] + [O]COC(O)c1ncn[nH]1 | 82.6
C-O: C[O] + [CH2]OC(O)c1ncn[nH]1 | 89.5
C-O: [CH2]OC + [O]C(O)c1ncn[nH]1 | 90.6
C-O: COC[O] + O[CH]c1ncn[nH]1 | 75.9
C-O: COCO[CH]c1ncn[nH]1 + [OH] | 87.9
C-C: COCO[CH]O + [c]1ncn[nH]1 | 109.5
C-H: [CH2]OCOC(O)c1ncn[nH]1 + [H] | 96.8
C-H: CO[CH]OC(O)c1ncn[nH]1 + [H] | 96.5
C-H: COCO[C](O)c1ncn[nH]1 + [H] | 87.7
O-H: COCOC([O])c1ncn[nH]1 + [H] | 109.5
C-H: COCOC(O)c1n[c]n[nH]1 + [H] | 118.3
N-H: COCOC(O)C1=NC=N[N]1 + [H] | 108.4

## CC(=O)COC=C[Si](C)(C)C

C-C: [CH3] + C[Si](C)(C)C=COC[C]=O | 86.1
C-C: C[C]=O + [CH2]OC=C[Si](C)(C)C | 81.0
C-O: [CH2]C(C)=O + C[Si](C)(C)C=C[O] | 58.5
C-O: CC(=O)C[O] + [CH]=C[Si](C)(C)C | 99.3
C-Si: [CH]=COCC(C)=O + C[Si](C)C | 106.2
C-Si: CC(=O)COC=C[Si](C)C + [CH3] | 91.7
C-H: [CH2]C(=O)COC=C[Si](C)(C)C + [H] | 96.0
C-H: CC(=O)[CH]OC=C[Si](C)(C)C + [H] | 87.1
C-H: CC(=O)CO[C]=C[Si](C)(C)C + [H] | 108.5
C-H: CC(=O)COC=[C][Si](C)(C)C + [H] | 103.2
C-H: [CH2][Si](C)(C)C=COCC(C)=O + [H] | 101.4